Computed conformers (gas phase, atoms numbered as in the SMILES, hydrogens last, ±0.004 eV)

CO[C@H]1CC[C@H](/C=N\[C@@H]2CC[C@@H]3CCCO[C@H]32)CN1C(C)C:

conformer: shape | ΔE (eV)
- 1: C1-O2-C3-C4 -61°; C5-C6-C7-N8 159°; C7-N8-C9-C10 -129°; C18-N19-C20-C21 -52°; O2 on C3 equatorial; C7 on C6 equatorial; C20 on N19 equatorial; C11 on C12 equatorial; C9 on C17 equatorial | 0.000
- 2: C1-O2-C3-C4 81°; C5-C6-C7-N8 159°; C7-N8-C9-C10 -129°; C18-N19-C20-C21 -54°; O2 on C3 equatorial; C7 on C6 equatorial; C20 on N19 equatorial; C11 on C12 equatorial; C9 on C17 equatorial | 0.031
- 3: C1-O2-C3-C4 165°; C5-C6-C7-N8 145°; C7-N8-C9-C10 -135°; C18-N19-C20-C21 -60°; O2 on C3 equatorial; C7 on C6 equatorial; C20 on N19 axial; C11 on C12 equatorial; C9 on C17 equatorial | 0.138
- 4: C1-O2-C3-C4 80°; C5-C6-C7-N8 122°; C7-N8-C9-C10 -93°; C18-N19-C20-C21 146°; O2 on C3 equatorial; C7 on C6 equatorial; C20 on N19 equatorial; C11 on C12 equatorial; C9 on C17 equatorial | 0.188
- 5: C1-O2-C3-C4 80°; C5-C6-C7-N8 -65°; C7-N8-C9-C10 -123°; C18-N19-C20-C21 147°; O2 on C3 equatorial; C7 on C6 equatorial; C20 on N19 equatorial; C11 on C12 equatorial; C9 on C17 equatorial | 0.276

CO[C@H]1CC[C@@H](/C=N/[C@H]2CC[C@H]3CCCO[C@H]32)CN1C(C)C:

- 1: C1-O2-C3-C4 70°; C5-C6-C7-N8 -135°; C7-N8-C9-C10 3°; C18-N19-C20-C21 48° | 0.000
- 2: C1-O2-C3-C4 68°; C5-C6-C7-N8 -127°; C7-N8-C9-C10 121°; C18-N19-C20-C21 48° | 0.003
- 3: C1-O2-C3-C4 170°; C5-C6-C7-N8 4°; C7-N8-C9-C10 -136°; C18-N19-C20-C21 163° | 0.012
- 4: C1-O2-C3-C4 -44°; C5-C6-C7-N8 -3°; C7-N8-C9-C10 2°; C18-N19-C20-C21 -59°; O2 on C3 axial; C7 on C6 equatorial; C20 on N19 equatorial; C11 on C12 axial; C9 on C17 equatorial | 0.024
- 5: C1-O2-C3-C4 174°; C5-C6-C7-N8 -1°; C7-N8-C9-C10 145°; C18-N19-C20-C21 71° | 0.025

NCc1ncccc1S:

- 1: H10-N1-C2-C3 -180°; N1-C2-C3-N4 -114°; C7-C8-S9-H17 147° | 0.000
- 2: H10-N1-C2-C3 63°; N1-C2-C3-N4 9°; C7-C8-S9-H17 -1° | 0.079
- 3: H10-N1-C2-C3 49°; N1-C2-C3-N4 -8°; C7-C8-S9-H17 -144° | 0.090
- 4: H10-N1-C2-C3 60°; N1-C2-C3-N4 -106°; C7-C8-S9-H17 -142° | 0.112
- 5: H10-N1-C2-C3 -23°; N1-C2-C3-N4 8°; C7-C8-S9-H17 -146°; hydrogen bond N1-H···N4 2.14 Å | 0.135

C[C@]1(/C=N/O)S[C@@H](OC(F)(F)F)S[C@H](B(O)O)[C@H]1OC(F)(F)F:

- 1: C1-C2-C3-N4 4°; C3-N4-O5-H28 -179°; S6-C7-O8-C9 -139°; C7-O8-C9-F10 -177°; S13-C14-B15-O16 -47° | 0.000
- 2: C1-C2-C3-N4 6°; C3-N4-O5-H28 -180°; S6-C7-O8-C9 -138°; C7-O8-C9-F10 -56°; S13-C14-B15-O16 -60° | 0.053
- 3: C1-C2-C3-N4 3°; C3-N4-O5-H28 179°; S6-C7-O8-C9 -118°; C7-O8-C9-F10 -61°; S13-C14-B15-O16 171°; C1 on C2 axial; C3 on C2 equatorial; O8 on C7 equatorial; B15 on C14 axial; O19 on C18 axial | 0.116
- 4: C1-C2-C3-N4 -120°; C3-N4-O5-H28 180°; S6-C7-O8-C9 90°; C7-O8-C9-F10 83°; S13-C14-B15-O16 123° | 0.218